## Calculated molecules in contact (gas phase, best geometry found, against the relaxed molecules far apart, from a machine-learned potential, ±0.1 kcal/mol)

pair,binding energy (kcal/mol)
CN(C)C1=CC1 with CC#N,5.4
NC1=CC1 with ClC(Cl)Cl,5.1
F/C=C/CCl with O=c1cccc[nH]1,9.8
[O-][N+]#CCCO with CN(C)C,5.9